Vibrations (calculated, gas phase, harmonic)

**CN(C)CC(=O)c1cnc2cnc(O)nc2c1NC(=O)C/C=N/O, C14H16N6O4**

Frequencies (harmonic, cm-1): 25, 31, 36, 38, 60, 68, 77, 82, 111, 124, 127, 160, 166, 189, 218, 251, 252, 257, 273, 304, 318, 327, 362, 384, 394, 410, 421, 434, 438, 470, 495, 528, 537, 546, 556, 571, 611, 657, 667, 673, 728, 746, 766, 778, 797, 836, 842, 879, 887, 915, 944, 972, 980, 992, 1003, 1023, 1036, 1063, 1067, 1071, 1120, 1124, 1160, 1187, 1198, 1206, 1218, 1255, 1281, 1284, 1299, 1300, 1305, 1316, 1320, 1345, 1381, 1390, 1419, 1444, 1446, 1447, 1472, 1475, 1489, 1492, 1493, 1505, 1507, 1519, 1524, 1559, 1612, 1655, 1664, 1694, 1755, 1761, 2952, 2957, 2978, 3075, 3079, 3087, 3105, 3127, 3137, 3138, 3159, 3185, 3188, 3463, 3801, 3816
Zero-point energy: 813 kJ/mol
Entropy at 298.15 K (vibrations below 60 cm^-1 counted as 60): 660.5 J/(mol K)
Rotational constants (GHz): 0.339, 0.174, 0.122

**N[C@H](CO)[C@]1(CO)C[C@H](B(O)O)CCN1, C8H19BN2O4**

Frequencies (harmonic, cm-1): 22, 51, 75, 95, 115, 137, 194, 203, 224, 244, 261, 277, 292, 302, 309, 337, 345, 380, 430, 439, 488, 507, 537, 546, 575, 593, 640, 662, 700, 757, 798, 832, 858, 864, 881, 916, 938, 976, 982, 1005, 1024, 1033, 1035, 1081, 1093, 1107, 1114, 1135, 1159, 1168, 1170, 1196, 1215, 1230, 1267, 1268, 1286, 1299, 1318, 1321, 1365, 1370, 1378, 1391, 1399, 1401, 1411, 1435, 1438, 1471, 1481, 1492, 1507, 1511, 1525, 1540, 1666, 2971, 2998, 3003, 3016, 3030, 3037, 3055, 3057, 3074, 3083, 3108, 3115, 3507, 3509, 3595, 3726, 3857, 3864, 3879
Zero-point energy: 781 kJ/mol
Entropy at 298.15 K (vibrations below 60 cm^-1 counted as 60): 522.4 J/(mol K)
Rotational constants (GHz): 1.072, 0.344, 0.309